Calculated proton affinities (isolated molecules, 298.15 K, ±2 kJ/mol):

C#CC1(NC(=O)c2ccccn2)CCCS1:

ion formed	atom	proton affinity (kJ/mol)
C#CC1(NC(=O)c2cccc[nH+]2)CCCS1	N	936
C#CC1(NC(=[OH+])c2ccccn2)CCCS1	O	923
C#CC1(NC(=O)c2ccccn2)CCC[SH+]1	S	899

CC1CCNCO1:

ion formed	atom	proton affinity (kJ/mol)
CC1CC[NH2+]CO1	N	927

Cc1ccc(C2COC(=O)C2C(C)(C)C)cc1:

ion formed	atom	proton affinity (kJ/mol)
Cc1ccc(C2COC(=[OH+])C2C(C)(C)C)cc1	O	867

C(=CCC1CC1)=Cc1ccncc1:

ion formed	atom	proton affinity (kJ/mol)
C(=CCC1CC1)=Cc1cc[nH+]cc1	N	969

N#CCC=CC(N)=O:

ion formed	atom	proton affinity (kJ/mol)
N#CCC=CC(N)=[OH+]	O	856

C#Cc1coc(SC)n1:

ion formed	atom	proton affinity (kJ/mol)
C#Cc1coc(SC)[nH+]1	N	905
C#Cc1coc([SH+]C)n1	S	771